## Enthalpies of homolysis, computed (gas phase, 298.15 K, machine-learned potential, ±1.9 kJ/mol)

### CCC(C)C1CCC1

bond,radicals formed,enthalpy of homolysis (kJ/mol)
C-H,[CH2]C(CC)C1CCC1 + hydrogen atom ([H]),425
C-H,[CH2]CC(C)C1CCC1 + hydrogen atom ([H]),422
C-H,CCC(C)C1[CH]CC1 + hydrogen atom ([H]),420
C-H,CCC(C)C1C[CH]C1 + hydrogen atom ([H]),418
C-H,C[CH]C(C)C1CCC1 + hydrogen atom ([H]),413
C-H,CCC(C)[C]1CCC1 + hydrogen atom ([H]),412
C-H,CC[C](C)C1CCC1 + hydrogen atom ([H]),407
C-C,methyl radical ([CH3]) + [CH2]C(C)C1CCC1,373
C-C,C[CH]CC + [CH]1CCC1,372
C-C,CC[CH]C1CCC1 + methyl radical ([CH3]),369
C-C,ethyl radical ([CH2]C) + C[CH]C1CCC1,364

### CCC(C)C1CO1

bond,radicals formed,enthalpy of homolysis (kJ/mol)
C-H,CCC(C)C1[CH]O1 + hydrogen atom ([H]),434
C-H,CCC(C)[C]1CO1 + hydrogen atom ([H]),429
C-H,[CH2]C(CC)C1CO1 + hydrogen atom ([H]),426
C-H,[CH2]CC(C)C1CO1 + hydrogen atom ([H]),424
C-H,C[CH]C(C)C1CO1 + hydrogen atom ([H]),413
C-H,CC[C](C)C1CO1 + hydrogen atom ([H]),399
C-C,C[CH]CC + [CH]1CO1,397
C-C,methyl radical ([CH3]) + [CH2]C(C)C1CO1,375
C-C,CC[CH]C1CO1 + methyl radical ([CH3]),364
C-C,ethyl radical ([CH2]C) + C[CH]C1CO1,357

### CCC(C)CC

bond,radicals formed,enthalpy of homolysis (kJ/mol)
C-H,[CH2]C(CC)CC + hydrogen atom ([H]),423
C-H,[CH2]CC(C)CC + hydrogen atom ([H]),423
C-H,C[CH]C(C)CC + hydrogen atom ([H]),411
C-H,CC[C](C)CC + hydrogen atom ([H]),406
C-C,methyl radical ([CH3]) + [CH2]C(C)CC,372
C-C,CC[CH]CC + methyl radical ([CH3]),366
C-C,ethyl radical ([CH2]C) + C[CH]CC,361

### CCC(C)CC#N

bond,radicals formed,enthalpy of homolysis (kJ/mol)
C-C,[CH2]C(C)CC + [C]#N,512
C-H,[CH2]C(CC)CC#N + hydrogen atom ([H]),429
C-H,[CH2]CC(C)CC#N + hydrogen atom ([H]),422
C-H,C[CH]C(C)CC#N + hydrogen atom ([H]),415
C-H,CC[C](C)CC#N + hydrogen atom ([H]),412
C-H,CCC(C)[CH]C#N + hydrogen atom ([H]),391
C-C,CC[CH]CC#N + methyl radical ([CH3]),377
C-C,methyl radical ([CH3]) + [CH2]C(C)CC#N,376
C-C,ethyl radical ([CH2]C) + C[CH]CC#N,372
C-C,C[CH]CC + [CH2]C#N,345

### CCC(C)CC(=O)O

bond,radicals formed,enthalpy of homolysis (kJ/mol)
C-O,CCC(C)C[C]=O + hydroxyl radical ([OH]),458
O-H,CCC(C)CC([O])=O + hydrogen atom ([H]),457
C-H,[CH2]C(CC)CC(=O)O + hydrogen atom ([H]),425
C-H,[CH2]CC(C)CC(=O)O + hydrogen atom ([H]),421
C-H,C[CH]C(C)CC(=O)O + hydrogen atom ([H]),414
C-H,CC[C](C)CC(=O)O + hydrogen atom ([H]),408
C-H,CCC(C)[CH]C(=O)O + hydrogen atom ([H]),394
C-C,[CH2]C(C)CC + O=[C]O,390
C-C,methyl radical ([CH3]) + [CH2]C(C)CC(=O)O,374
C-C,CC[CH]CC(=O)O + methyl radical ([CH3]),370
C-C,ethyl radical ([CH2]C) + C[CH]CC(=O)O,365
C-C,C[CH]CC + [CH2]C(=O)O,353

### CCC(C)CC(C)=O

bond,radicals formed,enthalpy of homolysis (kJ/mol)
C-H,[CH2]C(CC)CC(C)=O + hydrogen atom ([H]),425
C-H,[CH2]CC(C)CC(C)=O + hydrogen atom ([H]),421
C-H,C[CH]C(C)CC(C)=O + hydrogen atom ([H]),413
C-H,CC[C](C)CC(C)=O + hydrogen atom ([H]),406
C-H,[CH2]C(=O)CC(C)CC + hydrogen atom ([H]),403
C-H,CCC(C)[CH]C(C)=O + hydrogen atom ([H]),385
C-C,methyl radical ([CH3]) + [CH2]C(C)CC(C)=O,373
C-C,CC[CH]CC(C)=O + methyl radical ([CH3]),371
C-C,ethyl radical ([CH2]C) + C[CH]CC(C)=O,364
C-C,CCC(C)C[C]=O + methyl radical ([CH3]),353
C-C,[CH2]C(C)CC + acetyl radical (C[C]=O),351
C-C,C[CH]CC + [CH2]C(C)=O,344